# Calculated tautomeric equilibria (isolated molecules, 298.15 K, ±0.2 to 0.7 kcal/mol)

tautomer A	tautomer B	ΔH (A to B) (kcal/mol)	ΔG (A to B) (kcal/mol)	B at equilibrium (%)
CSC=C(O)c1cccc(C(=O)O)c1	CSCC(=O)c1cccc(C(=O)O)c1	-6.3	-6.2	>99
CC(=O)Oc1cc(Cl)n[nH]1	CC(=O)Oc1cc(Cl)[nH]n1	0.7	0.5	30
C=C(O)Oc1cc(Cl)n[nH]1	CC(=O)Oc1cc(Cl)[nH]n1	-27.0	-27.2	>99
CNC(O)=COP(=O)(O)O	CNC(=O)COP(=O)(O)O	-29.4	-28.5	>99
CN=C(O)COP(=O)(O)O	CNC(=O)COP(=O)(O)O	-13.5	-14.3	>99
C#Cc1cccc(N=CCO)c1	C#Cc1cccc(NCC=O)c1	-4.5	-4.5	>99
C#Cc1cccc(NC=CO)c1	C#Cc1cccc(NCC=O)c1	-6.3	-5.4	>99
SC(=Cc1ccccc1)OCc1ccco1	S=C(Cc1ccccc1)OCc1ccco1	-12.5	-11.7	>99
NC(S)=NF	NC(=S)NF	-1.7	-1.3	91
N=C(S)NF	NC(=S)NF	-13.3	-12.9	>99
COC(=O)c1cccc(NC(O)=CN(C)C)c1	COC(=O)c1cccc(NC(=O)CN(C)C)c1	-23.0	-22.9	>99
COC(=O)c1cccc(N=C(O)CN(C)C)c1	COC(=O)c1cccc(NC(=O)CN(C)C)c1	-13.1	-13.2	>99
COOC(O)=CCCl	COOC(=O)CCCl	-21.7	-21.1	>99
ON=C(O)CCCl	O=C(CCCl)NO	-2.2	-2.1	97
O=NC(O)CCCl	O=C(CCCl)NO	-24.5	-24.5	>99
ONC(O)=CCCl	O=C(CCCl)NO	-21.8	-21.8	>99
CC=C1NC(=O)CO1	CCc1nc(O)co1	0.5	0.8	20
CC=C1NC(O)=CO1	CCc1nc(O)co1	-29.2	-28.7	>99
CCC1=NC(=O)CO1	CCc1nc(O)co1	7.0	7.0	<1
CC=C1N=C(O)CO1	CCc1nc(O)co1	-8.5	-8.6	>99
C=CC1C=C(O)N(C2CC2)CC1	C=CC1CCN(C2CC2)C(=O)C1	-22.0	-22.6	>99
C=CC(O)CC=N	C=CC(O)C=CN	4.3	3.7	<1